# Calculated reaction energies (gas phase, 298.15 K, machine-learned potential, ±4 kJ/mol)

reaction,reaction enthalpy (kJ/mol)
Nc1ccc(C(=O)C=CCO)cc1 + O[N+](=O)[O-] → Nc1ccc(C(=O)C=CCO)cc1[N+](=O)[O-] + O,-133